## Enthalpies of isomers (computed, gas phase, 298.15 K)

### C10H11NO3 (±0.2 kcal/mol)

| isomer | ΔH relative to the lowest isomer listed (kcal/mol) |
| --- | --- |
| CO[C@H]1COC(=O)[C@@H]1c1ccncc1 | 0.0 |
| CO[C@H]1COC(=O)[C@H]1c1ccncc1 | 0.4 |

### C4H2N4O (±0.4 kcal/mol)

| isomer | ΔH relative to the lowest isomer listed (kcal/mol) |
| --- | --- |
| N#CC(=O)c1nc[nH]n1 | 0.0 |
| N#COc1ncncn1 | 1.9 |
| c1ncc2nnoc2n1 | 18.2 |
| c1nc2nnncc2o1 | 28.9 |
| c1nnc2oncc2n1 | 39.7 |
| c1cc2onnc2nn1 | 41.8 |
| c1nnc2nocc2n1 | 53.7 |
| c1cc2nonc2nn1 | 68.1 |

### C9H14O (±0.5 kcal/mol)

| isomer | ΔH relative to the lowest isomer listed (kcal/mol) |
| --- | --- |
| Cc1occc1C(C)(C)C | 0.0 |
| CC[C@@H]1C=C[C@H](CO)C=C1 | 13.3 |

### C8H8N4O2S (±0.2 kcal/mol)

| isomer | ΔH relative to the lowest isomer listed (kcal/mol) |
| --- | --- |
| O/N=C/c1nnoc1C#C[C@H]1NCCS1 | 0.0 |
| O/N=C\c1nnoc1C#C[C@H]1NCCS1 | 0.8 |

### C11H13NO2 (±0.2 kcal/mol)

| isomer | ΔH relative to the lowest isomer listed (kcal/mol) |
| --- | --- |
| CCCC(=O)/N=C/Oc1ccccc1 | 0.0 |
| CCCC(=O)/N=C\Oc1ccccc1 | 1.9 |

### C9H9N5O3S2 (±0.3 kcal/mol)

| isomer | ΔH relative to the lowest isomer listed (kcal/mol) |
| --- | --- |
| C[C@H](OC(=O)[C@]1(Cc2nnon2)CS1)c1cnsn1 | 0.0 |
| C[C@H](OC(=O)[C@@]1(Cc2nnon2)CS1)c1cnsn1 | 0.8 |

### C11H22O (±0.2 kcal/mol)

| isomer | ΔH relative to the lowest isomer listed (kcal/mol) |
| --- | --- |
| CO[C@@H]1CC[C@@H](C(C)(C)C)CC1 | 0.0 |
| CO[C@@H]1CC[C@H](C(C)(C)C)CC1 | 4.9 |

### C8H16O3S (±0.2 kcal/mol)

| isomer | ΔH relative to the lowest isomer listed (kcal/mol) |
| --- | --- |
| CS(=O)(=O)[C@@H]1CC[C@@H](CO)CC1 | 0.0 |
| CS(=O)(=O)[C@@H]1CC[C@H](CO)CC1 | 1.5 |